**Computed bonds broken and formed (isolated molecules, 298.15 K, bond dissociation enthalpies in kcal/mol, machine-learned potential, ±0.6 kcal/mol)**

CNc1cccc(-c2ccccc2)c1 + F (hydrogen fluoride) -> Fc1cccc(-c2ccccc2)c1 + CN (methylamine): ΔH 10.9 kcal/mol
  broken: C-N in CNc1cccc(-c2ccccc2)c1 100.6, F-H in F (hydrogen fluoride) 136.3
  formed: C-F in Fc1cccc(-c2ccccc2)c1 126.5, N-H in CN (methylamine) 99.5

CNc1cccc(C(=O)OC)c1 + S (hydrogen sulfide) -> CS (methanethiol) + COC(=O)c1cccc(N)c1: ΔH -2.2 kcal/mol
  broken: C-N in CNc1cccc(C(=O)OC)c1 73.1, S-H in S (hydrogen sulfide) 90.9
  formed: C-S in CS (methanethiol) 74.4, N-H in COC(=O)c1cccc(N)c1 91.8

CNc1cccc(C(C)=O)c1 + ClCl (chlorine) -> CNc1cc(Cl)cc(C(C)=O)c1 + Cl (hydrogen chloride): ΔH -29.4 kcal/mol
  broken: C-H in CNc1cccc(C(C)=O)c1 112.6, Cl-Cl in ClCl (chlorine) 57.8
  formed: C-Cl in CNc1cc(Cl)cc(C(C)=O)c1 96.8, H-Cl in Cl (hydrogen chloride) 103.0